Computed isomers (isolated molecules, 298.15 K)

**C10H17N (±0.2 kcal/mol)**

| isomer | ΔH relative to the lowest isomer listed (kcal/mol) |
| --- | --- |
| C1C[C@H]2C[C@H]3CNC[C@H]3[C@H]2C1 | 0.0 |
| C1C[C@H]2C[C@H]3CNC[C@H]3[C@@H]2C1 | 4.8 |
| C1C[C@H]2C[C@H]3CNC[C@@H]3[C@H]2C1 | 7.0 |
| C1C[C@H]2C[C@H]3CNC[C@@H]3[C@@H]2C1 | 25.4 |

**C3H9NS2 (±0.3 kcal/mol)**

| isomer | ΔH relative to the lowest isomer listed (kcal/mol) |
| --- | --- |
| NC(CS)CS | 0.0 |
| CSCSCN | 4.8 |
| CSCNCS | 8.4 |

**C10H10FN3OS (±0.7 kcal/mol)**

| isomer | ΔH relative to the lowest isomer listed (kcal/mol) |
| --- | --- |
| CSc1cc(F)cc2nc(CCO)nnc12 | 0.0 |
| CC(C)c1c(F)c(/C=N/O)cc2nsnc12 | 9.6 |

**C5H7NO2S (±0.19 kcal/mol)**

| isomer | ΔH relative to the lowest isomer listed (kcal/mol) |
| --- | --- |
| CS/N=C/C=C/C(=O)O | 0.0 |
| CS/N=C/C=C\C(=O)O | 1.2 |
| CS/N=C\C=C\C(=O)O | 1.6 |
| CS/N=C\C=C/C(=O)O | 3.6 |

**C12H13F3 (±0.7 kcal/mol)**

| isomer | ΔH relative to the lowest isomer listed (kcal/mol) |
| --- | --- |
| FC(F)(F)[C@H]1CC[C@H](c2ccccc2)C1 | 0.0 |
| FC(F)(F)[C@H]1CCC[C@@H]1c1ccccc1 | 0.2 |
| (4-(trifluoromethyl)phenyl)cyclopentane, FC(F)(F)c1ccc(C2CCCC2)cc1 | 4.3 |
| Cc1ccc([C@H]2CC[C@@H]2C(F)(F)F)cc1 | 16.2 |
| C[C@H]1CC[C@@H]1c1ccc(C(F)(F)F)cc1 | 19.7 |

**C13H13NO4 (±0.3 kcal/mol)**

| isomer | ΔH relative to the lowest isomer listed (kcal/mol) |
| --- | --- |
| COc1ccc([C@H]2C(=O)NC(=O)[C@@H]2[C@H]2CO2)cc1 | 0.0 |
| COc1ccc([C@H]2C(=O)NC(=O)[C@@H]2[C@@H]2CO2)cc1 | 0.6 |
| COc1ccc([C@H]2C(=O)NC(=O)[C@H]2[C@H]2CO2)cc1 | 1.1 |
| COc1ccc([C@H]2C(=O)NC(=O)[C@H]2[C@@H]2CO2)cc1 | 1.9 |